Relaxed molecules, calculated positions (Å). Atoms in no particular order

atom x y z
C1 1.598 0.566 -0.438
H2 -0.076 2.389 1.192
C3 -1.722 1.702 2.377
O4 3.638 -1.243 -2.035
C5 2.484 -1.493 -2.704
H6 3.406 -0.882 -1.173
H7 0.418 -1.556 -2.857
C8 0.993 -0.761 -0.863
C9 -2.663 0.695 2.545
H10 1.915 0.671 0.590
C11 1.254 -1.295 -2.223
C12 -1.792 -0.470 0.642
H13 -0.223 0.895 -1.616
C14 -2.707 -0.395 1.686
H15 -1.816 -1.318 -0.028
C16 -0.815 1.610 1.327
C17 -0.837 0.528 0.449
H18 2.671 -1.878 -3.695
C19 0.122 0.451 -0.691
H20 0.904 -1.490 -0.066
H21 -3.443 -1.170 1.837
H22 -1.702 2.539 3.058
Cl23 -3.793 0.795 3.852
H24 2.186 1.105 -1.167

SMILES: O/C=C\[C@H]1C[C@@H]1c1ccc(Cl)cc1

atom x y z
H1 1.784 0.380 -0.958
C2 1.648 -0.123 -0.001
N3 0.128 1.883 -2.676
C4 -0.034 -2.496 0.261
H5 0.533 1.949 0.850
H6 1.959 -1.156 -0.106
H7 0.806 -2.734 0.913
H8 -0.887 1.206 1.611
C9 -0.484 1.837 -1.696
H10 -2.039 1.062 -0.535
H11 2.291 0.354 0.740
C12 -0.581 -1.118 0.543
C13 -0.295 1.256 0.701
C14 -1.205 1.752 -0.427
N15 0.263 -0.054 0.429
H16 0.304 -2.580 -0.770
O17 -1.750 -0.950 0.865
H18 -1.604 2.736 -0.182
H19 -0.836 -3.203 0.435

SMILES: CC(=O)N(C)CCC#N